**Tautomers, calculated (gas phase, 298.15 K, ±0.5 kcal/mol)**

tautomer A: tautomer B; ΔH (A to B) (kcal/mol); ΔG (A to B) (kcal/mol)
N#Cc1cc(N)[nH]n1: N#CC1=NN=C(N)C1; 14.0; 14.2
N#Cc1cc(N)[nH]n1: N#Cc1cc(N)n[nH]1; -1.5; -1.2
N#Cc1cc(N)[nH]n1: N#Cc1cc(=N)[nH][nH]1; 22.5; 23.1
N#Cc1cc(N)[nH]n1: N#CC1=NNC(=N)C1; 14.3; 14.1
O=[N+]([O-])C1CCN(C(F)(F)F)C1: [O-][N+](O)=C1CCN(C(F)(F)F)C1; 10.1; 9.9
COc1c(C)ncc2c1C(N)C2: C=C1NC=C2CC(N)C2=C1OC; 23.2; 23.2
C#CCN(C)C(=O)CC(C)C: C#CCN(C)C(O)=CC(C)C; 23.3; 23.7
C[Si](C)(C)c1ccn[nH]1: C[Si](C)(C)c1cc[nH]n1; 1.4; 1.4
CC(=O)C1CC(CO)OC1=O: C=C(O)C1=C(O)OC(CO)C1; 28.0; 28.5
CC(=O)C1CC(CO)OC1=O: CC(O)=C1CC(CO)OC1=O; 0.8; 1.2
CC(=O)C1CC(CO)OC1=O: CC(=O)C1=C(O)OC(CO)C1; 8.9; 9.1
CC(=O)C1CC(CO)OC1=O: C=C(O)C1CC(CO)OC1=O; 11.3; 12.2
CC(=O)CC(=O)Nc1cccc(C2CC2)c1: CC(=O)CC(O)=Nc1cccc(C2CC2)c1; 11.9; 12.3
CC(=O)CC(=O)Nc1cccc(C2CC2)c1: C=C(O)C=C(O)Nc1cccc(C2CC2)c1; 30.1; 30.5
CC(=O)CC(=O)Nc1cccc(C2CC2)c1: C=C(O)CC(O)=Nc1cccc(C2CC2)c1; 22.7; 23.6
CC(=O)CC(=O)Nc1cccc(C2CC2)c1: C=C(O)CC(=O)Nc1cccc(C2CC2)c1; 12.5; 13.3
O=CCC(O)=C[N+](=O)[O-]: O=CCC(O)=C=[N+]([O-])O; 45.6; 44.0
O=CCC(O)=C[N+](=O)[O-]: O=CC=C(O)C=[N+]([O-])O; 3.2; 4.0
O=CCC(O)=C[N+](=O)[O-]: O=CC=C(O)C[N+](=O)[O-]; -3.2; -2.9
O=CCC(O)=C[N+](=O)[O-]: O=[N+]([O-])C=C(O)C=CO; -1.3; -0.1
C[Si](C)(C)CC(=O)C(O)S(C)(=O)=O: C[Si](C)(C)CC(O)C(=O)S(C)(=O)=O; 11.4; 11.2
C[Si](C)(C)CC(=O)C(O)S(C)(=O)=O: C[Si](C)(C)CC(O)=C(O)S(C)(=O)=O; 8.2; 8.3
C[Si](C)(C)CC(=O)C(O)S(C)(=O)=O: C[Si](C)(C)C=C(O)C(O)S(C)(=O)=O; 11.1; 10.9
CC(=O)OC(=C=O)CCF: C=C(O)OC(=C=O)CCF; 24.9; 25.2
CC(=O)OCCCCC(C)(C)C: C=C(O)OCCCCC(C)(C)C; 25.6; 26.2
COc1ccc(CC(=O)NCC2CO2)cc1: COc1ccc(C=C(O)NCC2CO2)cc1; 22.6; 22.4
COc1ccc(CC(=O)NCC2CO2)cc1: COc1ccc(CC(O)=NCC2CO2)cc1; 13.6; 14.1